**Conformers, computed (gas phase, atoms numbered as in the SMILES, hydrogens last, from a machine-learned potential, ±0.1 kcal/mol)**

CS(=O)(=O)[C@H]1C=C[C@@H](C(N)=O)C=C1

conformer,shape,ΔE (kcal/mol)
1,C1-S2-C5-C6 58°; C7-C8-C9-N10 74°; C8-C9-N10-H21 -175°; hydrogen bond N10-H···O3 1.98 Å,0.00
2,C1-S2-C5-C6 176°; C7-C8-C9-N10 65°; C8-C9-N10-H21 -177°; hydrogen bond N10-H···O3 1.97 Å,0.02
3,C1-S2-C5-C6 -64°; C7-C8-C9-N10 -121°; C8-C9-N10-H21 -1°,2.13
4,C1-S2-C5-C6 -62°; C7-C8-C9-N10 109°; C8-C9-N10-H21 179°,2.60

CS(=O)(=O)[C@H]1C=C[C@H](C(N)=O)C=C1

conformer,shape,ΔE (kcal/mol)
1,C1-S2-C5-C6 -65°; C7-C8-C9-N10 -28°; C8-C9-N10-H21 -6°,0.00
2,C1-S2-C5-C6 -62°; C7-C8-C9-N10 160°; C8-C9-N10-H21 177°,2.09
3,C1-S2-C5-C6 59°; C7-C8-C9-N10 -103°; C8-C9-N10-H21 7°,2.70
4,C1-S2-C5-C6 -180°; C7-C8-C9-N10 69°; C8-C9-N10-H21 13°,3.18